# Calculated conformers (gas phase, atoms numbered as in the SMILES, hydrogens last, from a machine-learned potential, ±0.4 kJ/mol)

## C=CCC[C@@H](C)CC

| conformer | shape | relative energy (kJ/mol) |
| --- | --- | --- |
| 1 | C1-C2-C3-C4 -122°; C2-C3-C4-C5 60°; C3-C4-C5-C6 59°; C4-C5-C7-C8 63° | 0.0 |
| 2 | C1-C2-C3-C4 117°; C2-C3-C4-C5 173°; C3-C4-C5-C6 64°; C4-C5-C7-C8 173° | 0.5 |
| 3 | C1-C2-C3-C4 -118°; C2-C3-C4-C5 175°; C3-C4-C5-C6 60°; C4-C5-C7-C8 62° | 1.2 |
| 4 | C1-C2-C3-C4 117°; C2-C3-C4-C5 -175°; C3-C4-C5-C6 173°; C4-C5-C7-C8 178° | 1.4 |
| 5 | C1-C2-C3-C4 118°; C2-C3-C4-C5 -176°; C3-C4-C5-C6 177°; C4-C5-C7-C8 -58° | 2.0 |

## C=CCC[C@@H](C)N

| conformer | shape | relative energy (kJ/mol) |
| --- | --- | --- |
| 1 | C1-C2-C3-C4 122°; C2-C3-C4-C5 -57°; C3-C4-C5-C6 -177°; C4-C5-N7-H19 -173° | 0.0 |
| 2 | C1-C2-C3-C4 117°; C2-C3-C4-C5 -177°; C3-C4-C5-C6 178°; C4-C5-N7-H19 67° | 1.7 |
| 3 | C1-C2-C3-C4 -123°; C2-C3-C4-C5 61°; C3-C4-C5-C6 62°; C4-C5-N7-H19 61° | 2.6 |
| 4 | C1-C2-C3-C4 -126°; C2-C3-C4-C5 71°; C3-C4-C5-C6 168°; C4-C5-N7-H19 -177° | 3.1 |
| 5 | C1-C2-C3-C4 1°; C2-C3-C4-C5 179°; C3-C4-C5-C6 172°; C4-C5-N7-H19 -66° | 3.4 |

## C=CCC[C@@H](C)NC(C)=O

| conformer | shape | relative energy (kJ/mol) |
| --- | --- | --- |
| 1 | C1-C2-C3-C4 -126°; C2-C3-C4-C5 56°; C3-C4-C5-C6 64°; C4-C5-N7-C8 77°; C5-N7-C8-C9 -177° | 0.0 |
| 2 | C1-C2-C3-C4 -119°; C2-C3-C4-C5 -178°; C3-C4-C5-C6 176°; C4-C5-N7-C8 100°; C5-N7-C8-C9 -178° | 0.0 |
| 3 | C1-C2-C3-C4 120°; C2-C3-C4-C5 179°; C3-C4-C5-C6 177°; C4-C5-N7-C8 101°; C5-N7-C8-C9 -179° | 0.1 |
| 4 | C1-C2-C3-C4 114°; C2-C3-C4-C5 -66°; C3-C4-C5-C6 172°; C4-C5-N7-C8 155°; C5-N7-C8-C9 174° | 0.2 |
| 5 | C1-C2-C3-C4 0°; C2-C3-C4-C5 180°; C3-C4-C5-C6 176°; C4-C5-N7-C8 101°; C5-N7-C8-C9 -179° | 0.5 |

## C=CCC[C@@H](C)OO

| conformer | shape | relative energy (kJ/mol) |
| --- | --- | --- |
| 1 | C1-C2-C3-C4 114°; C2-C3-C4-C5 -65°; C3-C4-C5-C6 175°; C4-C5-O7-O8 167°; C5-O7-O8-H20 113° | 0.0 |
| 2 | C1-C2-C3-C4 89°; C2-C3-C4-C5 66°; C3-C4-C5-C6 179°; C4-C5-O7-O8 -63°; C5-O7-O8-H20 98° | 0.3 |
| 3 | C1-C2-C3-C4 116°; C2-C3-C4-C5 -66°; C3-C4-C5-C6 179°; C4-C5-O7-O8 -61°; C5-O7-O8-H20 -115° | 0.5 |
| 4 | C1-C2-C3-C4 -117°; C2-C3-C4-C5 -175°; C3-C4-C5-C6 176°; C4-C5-O7-O8 168°; C5-O7-O8-H20 115° | 1.1 |
| 5 | C1-C2-C3-C4 0°; C2-C3-C4-C5 -176°; C3-C4-C5-C6 175°; C4-C5-O7-O8 168°; C5-O7-O8-H20 114° | 1.7 |